# Calculated bond dissociation enthalpies (gas phase, 298.15 K, machine-learned potential, ±2 kJ/mol)

## NCc1ccc(C(=O)O)nn1

bond: radicals formed; bond dissociation enthalpy (kJ/mol)
C-N: amino radical ([NH2]) + [CH2]c1ccc(C(=O)O)nn1; 316.4
C-C: [CH2]N + O=C(O)c1cc[c]nn1; 401.1
C-C: NCc1cc[c]nn1 + O=[C]O; 433.9
C-O: NCc1ccc([C]=O)nn1 + hydroxyl radical ([OH]); 474.1
N-H: [NH]Cc1ccc(C(=O)O)nn1 + hydrogen atom ([H]); 418.0
C-H: N[CH]c1ccc(C(=O)O)nn1 + hydrogen atom ([H]); 313.3
C-H: NCc1[c]cc(C(=O)O)nn1 + hydrogen atom ([H]); 471.8
C-H: NCc1c[c]c(C(=O)O)nn1 + hydrogen atom ([H]); 478.2
O-H: NCc1ccc(C([O])=O)nn1 + hydrogen atom ([H]); 475.7

## NCc1ccc(C(N)=O)nn1

C-N: amino radical ([NH2]) + [CH2]c1ccc(C(N)=O)nn1; 315.3
C-C: [CH2]N + NC(=O)c1cc[c]nn1; 397.3
C-C: NCc1cc[c]nn1 + N[C]=O; 424.6
C-N: NCc1ccc([C]=O)nn1 + amino radical ([NH2]); 442.9
N-H: [NH]Cc1ccc(C(N)=O)nn1 + hydrogen atom ([H]); 417.4
C-H: N[CH]c1ccc(C(N)=O)nn1 + hydrogen atom ([H]); 316.1
C-H: NCc1[c]cc(C(N)=O)nn1 + hydrogen atom ([H]); 468.4
C-H: NCc1c[c]c(C(N)=O)nn1 + hydrogen atom ([H]); 477.5
N-H: [NH]C(=O)c1ccc(CN)nn1 + hydrogen atom ([H]); 488.1

## NCc1ccc(C=O)nn1

C-N: amino radical ([NH2]) + [CH2]c1ccc(C=O)nn1; 313.9
C-C: [CH2]N + O=Cc1cc[c]nn1; 397.9
C-C: NCc1cc[c]nn1 + formyl radical ([CH]=O); 397.8
N-H: [NH]Cc1ccc(C=O)nn1 + hydrogen atom ([H]); 417.3
C-H: N[CH]c1ccc(C=O)nn1 + hydrogen atom ([H]); 310.4
C-H: NCc1[c]cc(C=O)nn1 + hydrogen atom ([H]); 468.1
C-H: NCc1c[c]c(C=O)nn1 + hydrogen atom ([H]); 474.2
C-H: NCc1ccc([C]=O)nn1 + hydrogen atom ([H]); 392.8

## NCc1ccc(CO)nn1

C-N: amino radical ([NH2]) + [CH2]c1ccc(CO)nn1; 317.6
C-C: [CH2]N + OCc1cc[c]nn1; 396.5
C-C: NCc1cc[c]nn1 + [CH2]O; 414.4
C-O: [CH2]c1ccc(CN)nn1 + hydroxyl radical ([OH]); 355.9
N-H: [NH]Cc1ccc(CO)nn1 + hydrogen atom ([H]); 417.5
C-H: N[CH]c1ccc(CO)nn1 + hydrogen atom ([H]); 320.6
C-H: NCc1[c]cc(CO)nn1 + hydrogen atom ([H]); 468.1
C-H: NCc1c[c]c(CO)nn1 + hydrogen atom ([H]); 465.4
C-H: NCc1ccc([CH]O)nn1 + hydrogen atom ([H]); 335.3
O-H: NCc1ccc(C[O])nn1 + hydrogen atom ([H]); 445.7